Computed electron affinities of radicals (isolated molecules, 298.15 K, from a machine-learned potential, ±2 kJ/mol)

| radical | anion | electron affinity (kJ/mol) |
| --- | --- | --- |
| CCOCC1CCC[C]1C(=O)O | CCOCC1CCC[C-]1C(=O)O | 158.0 |
| CC#C[C](C)C(=O)O | CC#C[C-](C)C(=O)O | 170.5 |
| COC(=O)[CH]NC(=O)OCCl | COC(=O)[CH-]NC(=O)OCCl | 177.2 |
| COP(OC)O[CH]C(=O)O | COP(OC)O[CH-]C(=O)O | 179.2 |
| CCC(C[CH]C(C)=O)(OC)OC | CCC(C[CH-]C(C)=O)(OC)OC | 187.8 |
| [CH2]C(=O)CCC(CC)(OC)OC | [CH2-]C(=O)CCC(CC)(OC)OC | 191.3 |
| C#CCC(C)[S] | C#CCC(C)[S-] | 222.8 |
| CC([CH]C=O)Oc1ccccc1 | CC([CH-]C=O)Oc1ccccc1 | 233.4 |
| [CH2]C(=O)CC(O)(OC)c1ccc(C)cc1 | [CH2-]C(=O)CC(O)(OC)c1ccc(C)cc1 | 240.5 |
| COC(O)([CH]C(C)=O)c1ccc(C)cc1 | COC(O)([CH-]C(C)=O)c1ccc(C)cc1 | 246.3 |
| CC(=O)[CH]NS(=O)(=O)CN | CC(=O)[CH-]NS(=O)(=O)CN | 247.0 |
| [CH2]C(=O)CNS(=O)(=O)CN | [CH2-]C(=O)CNS(=O)(=O)CN | 276.9 |
| COC([O])(CC(C)=O)c1ccc(C)cc1 | COC([O-])(CC(C)=O)c1ccc(C)cc1 | 300.5 |
| [C]#CCC(C)S | [C-]#CCC(C)S | 311.1 |
| COC(=O)C[N]C(=O)OCCl | COC(=O)C[N-]C(=O)OCCl | 317.8 |
| CC(=O)C[N]S(=O)(=O)CN | CC(=O)C[N-]S(=O)(=O)CN | 320.2 |
| CCOCC1CCCC1C([O])=O | CCOCC1CCCC1C(=O)[O-] | 332.8 |
| CC#CC(C)C([O])=O | CC#CC(C)C(=O)[O-] | 336.9 |
| COP(OC)OCC([O])=O | COP(OC)OCC(=O)[O-] | 365.6 |